**Calculated reaction enthalpies from bond strengths (gas phase, 298.15 K, bond dissociation enthalpies in kcal/mol, from a machine-learned potential, ±0.5 kcal/mol)**

NCc1ncn[nH]1 + ClCl -> ClCc1ncn[nH]1 + NCl
Broken: C-N in NCc1ncn[nH]1 77.2, Cl-Cl in ClCl 57.8
Formed: C-Cl in ClCc1ncn[nH]1 72.6, N-Cl in NCl 61.3
ΔH = 135.0 - 133.9 = 1.1 kcal/mol

N#Cc1cocc1C=O + N -> N#CN + O=Cc1ccoc1
Broken: C-C in N#Cc1cocc1C=O 139.2, N-H in N 107.2
Formed: C-N in N#CN 116.9, C-H in O=Cc1ccoc1 121.7
ΔH = 246.4 - 238.6 = 7.8 kcal/mol

FC(F)(F)c1ccc(Oc2ccccc2)o1 + C -> CF + FC(F)c1ccc(Oc2ccccc2)o1
Broken: F-C in FC(F)(F)c1ccc(Oc2ccccc2)o1 118.7, C-H in C 104.7
Formed: F-C in CF 110.3, C-H in FC(F)c1ccc(Oc2ccccc2)o1 94.3
ΔH = 223.4 - 204.6 = 18.8 kcal/mol

O=C(O)CBCBr + S -> O=C(O)CBS + CBr
Broken: B-C in O=C(O)CBCBr 105.3, S-H in S 90.9
Formed: B-S in O=C(O)CBS 113.7, C-H in CBr 100.6
ΔH = 196.2 - 214.3 = -18.1 kcal/mol

CC(=O)Oc1cc(C(F)F)on1 + CCl -> COC(C)=O + FC(F)c1cc(Cl)no1
Broken: O-C in CC(=O)Oc1cc(C(F)F)on1 102.9, C-Cl in CCl 83.6
Formed: O-C in COC(C)=O 87.2, C-Cl in FC(F)c1cc(Cl)no1 97.4
ΔH = 186.5 - 184.6 = 1.9 kcal/mol

CSCC(=O)Nc1ccccc1 + O -> O=C(CO)Nc1ccccc1 + CS
Broken: C-S in CSCC(=O)Nc1ccccc1 71.0, O-H in O 118.6
Formed: C-O in O=C(CO)Nc1ccccc1 91.4, S-H in CS 86.1
ΔH = 189.6 - 177.5 = 12.1 kcal/mol